**Tautomeric equilibria, computed (isolated molecules, 298.15 K, from a machine-learned potential, ±1.4 kJ/mol)**

tautomer A	tautomer B	ΔH (A to B) (kJ/mol)	ΔG (A to B) (kJ/mol)
N#CC(CCl)N=O	N#CC(CCl)=NO	-72	-70